Electron affinities of radicals, computed (gas phase, 298.15 K, machine-learned potential, ±0.5 kcal/mol)

radical: anion, electron affinity (kcal/mol)
- O=C([CH]C(F)F)C=CO: O=C(C=CO)[CH-]C(F)F, 68.4
- [O]C=CC(=O)CC(F)F: O=C(C=C[O-])CC(F)F, 76.3